Computed conformers (isolated molecules, atoms numbered as in the SMILES, hydrogens last, from a machine-learned potential, ±0.1 kcal/mol)

**C1CNC[C@@H]2[C@@H](C1)CC[C@@H]1CCNC[C@H]12**

{"conformer": "1", "shape": "C4 on C5 equatorial; C7 on C6 equatorial; C11 on C10 equatorial; C14 on C15 equatorial; C9 on C10 equatorial; C5 on C15 equatorial", "delta_e_kcal_per_mol": 0.00}
{"conformer": "2", "shape": "differs in other angles", "delta_e_kcal_per_mol": 3.36}
{"conformer": "3", "shape": "differs in other angles", "delta_e_kcal_per_mol": 3.77}
{"conformer": "4", "shape": "differs in other angles", "delta_e_kcal_per_mol": 4.97}
{"conformer": "5", "shape": "differs in other angles", "delta_e_kcal_per_mol": 6.83}

**C1CNC[C@@H]2[C@H](C1)CC[C@@H]1CCNC[C@@H]12**

{"conformer": "1", "shape": "differs in other angles", "delta_e_kcal_per_mol": 0.00}
{"conformer": "2", "shape": "differs in other angles", "delta_e_kcal_per_mol": 0.82}
{"conformer": "3", "shape": "differs in other angles", "delta_e_kcal_per_mol": 0.88}
{"conformer": "4", "shape": "differs in other angles", "delta_e_kcal_per_mol": 1.88}
{"conformer": "5", "shape": "differs in other angles", "delta_e_kcal_per_mol": 3.14}

**S=C(Nc1ccccc1)Nc1ccc(Cl)cc1**

{"conformer": "1", "shape": "S1-C2-N3-C4 -179°; C2-N3-C4-C5 -130°; S1-C2-N10-C11 1°; C2-N10-C11-C12 42°", "delta_e_kcal_per_mol": 0.00}
{"conformer": "2", "shape": "S1-C2-N3-C4 152°; C2-N3-C4-C5 -27°; S1-C2-N10-C11 152°; C2-N10-C11-C12 155°", "delta_e_kcal_per_mol": 0.05}
{"conformer": "3", "shape": "S1-C2-N3-C4 -1°; C2-N3-C4-C5 -40°; S1-C2-N10-C11 -177°; C2-N10-C11-C12 127°", "delta_e_kcal_per_mol": 0.63}
{"conformer": "4", "shape": "S1-C2-N3-C4 0°; C2-N3-C4-C5 -136°; S1-C2-N10-C11 -178°; C2-N10-C11-C12 -131°", "delta_e_kcal_per_mol": 0.65}
{"conformer": "5", "shape": "S1-C2-N3-C4 -2°; C2-N3-C4-C5 -50°; S1-C2-N10-C11 -1°; C2-N10-C11-C12 132°", "delta_e_kcal_per_mol": 3.54}

**C#Cc1coc(NC(C)=O)n1**

{"conformer": "1", "shape": "O5-C6-N7-C8 180°; C6-N7-C8-C9 0°", "delta_e_kcal_per_mol": 0.00}
{"conformer": "2", "shape": "O5-C6-N7-C8 1°; C6-N7-C8-C9 0°", "delta_e_kcal_per_mol": 1.62}
{"conformer": "3", "shape": "O5-C6-N7-C8 -18°; C6-N7-C8-C9 -178°", "delta_e_kcal_per_mol": 2.54}
{"conformer": "4", "shape": "O5-C6-N7-C8 179°; C6-N7-C8-C9 -179°", "delta_e_kcal_per_mol": 4.94}

**O=C(C[N+](=O)[O-])O/N=C/C1CC1**

{"conformer": "1", "shape": "O1-C2-C3-N4 -2°; C2-C3-N4-O5 91°; O1-C2-O7-N8 -179°; C2-O7-N8-C9 -175°; N8-C9-C10-C11 70°", "delta_e_kcal_per_mol": 0.00}
{"conformer": "2", "shape": "O1-C2-C3-N4 0°; C2-C3-N4-O5 90°; O1-C2-O7-N8 180°; C2-O7-N8-C9 180°; N8-C9-C10-C11 -33°", "delta_e_kcal_per_mol": 0.14}
{"conformer": "3", "shape": "O1-C2-C3-N4 -175°; C2-C3-N4-O5 88°; O1-C2-O7-N8 0°; C2-O7-N8-C9 -178°; N8-C9-C10-C11 -38°", "delta_e_kcal_per_mol": 0.33}
{"conformer": "4", "shape": "O1-C2-C3-N4 -6°; C2-C3-N4-O5 -86°; O1-C2-O7-N8 -3°; C2-O7-N8-C9 174°; N8-C9-C10-C11 -20°", "delta_e_kcal_per_mol": 0.62}

**C#Cc1cc(NC(C)=O)cc(N(C)C)c1**

{"conformer": "1", "shape": "C4-C5-N6-C7 -178°; C5-N6-C7-C8 177°; C10-C11-N12-C13 165°", "delta_e_kcal_per_mol": 0.00}
{"conformer": "2", "shape": "C4-C5-N6-C7 -177°; C5-N6-C7-C8 177°; C10-C11-N12-C13 -165°", "delta_e_kcal_per_mol": 0.05}
{"conformer": "3", "shape": "C4-C5-N6-C7 4°; C5-N6-C7-C8 178°; C10-C11-N12-C13 17°", "delta_e_kcal_per_mol": 1.54}
{"conformer": "4", "shape": "C4-C5-N6-C7 -132°; C5-N6-C7-C8 -2°; C10-C11-N12-C13 15°", "delta_e_kcal_per_mol": 3.00}